Computed isomers (gas phase, 298.15 K, from a machine-learned potential, ±0.011 eV)

C15H29NO

{"isomer": "CCO[C@@H]1C[C@@H]2NCC[C@@H](C)[C@@H]2C[C@H]1C(C)C", "enthalpy_above_the_lowest_of_these_ev": 0.196}
{"isomer": "CCO[C@@H]1C[C@@H]2NCC[C@@H](C)[C@H]2C[C@@H]1C(C)C", "enthalpy_above_the_lowest_of_these_ev": 0.077}
{"isomer": "CCO[C@@H]1C[C@@H]2NCC[C@H](C)[C@@H]2C[C@H]1C(C)C", "enthalpy_above_the_lowest_of_these_ev": 0.013}
{"isomer": "CCO[C@@H]1C[C@@H]2NCC[C@H](C)[C@@H]2C[C@@H]1C(C)C", "enthalpy_above_the_lowest_of_these_ev": 0.000}

C10H10O4

{"isomer": "CC(=O)OCC(=O)/C=C\\c1ccco1", "enthalpy_above_the_lowest_of_these_ev": 0.133}
{"isomer": "CC(=O)OCC(=O)/C=C/c1ccco1", "enthalpy_above_the_lowest_of_these_ev": 0.000}

C10H15F3OS

{"isomer": "FC(F)(F)O[C@@H]1CC[C@@H]2CCCC[C@@H]2S1", "enthalpy_above_the_lowest_of_these_ev": 0.255}
{"isomer": "FC(F)(F)O[C@@H]1CC[C@H]2CCCC[C@H]2S1", "enthalpy_above_the_lowest_of_these_ev": 0.236}
{"isomer": "FC(F)(F)O[C@@H]1CC[C@H]2CCCC[C@@H]2S1", "enthalpy_above_the_lowest_of_these_ev": 0.093}
{"isomer": "FC(F)(F)O[C@@H]1CC[C@@H]2CCCC[C@H]2S1", "enthalpy_above_the_lowest_of_these_ev": 0.000}

C8H10O2S

{"isomer": "OCC/C(O)=C\\c1cccs1", "enthalpy_above_the_lowest_of_these_ev": 0.103}
{"isomer": "OCC/C(O)=C/c1cccs1", "enthalpy_above_the_lowest_of_these_ev": 0.000}